## Conformers of CC#CCOC(F)(F)F, computed (gas phase, atoms numbered as in the SMILES, hydrogens last, from a machine-learned potential, ±0.4 kJ/mol)

conformer: shape, ΔE (kJ/mol)
- 1: C3-C4-O5-C6 -180°; C4-O5-C6-F7 -180°, 0.00
- 2: C3-C4-O5-C6 -93°; C4-O5-C6-F7 175°, 1.41